# Weakest bonds of unstable molecules, calculated (isolated molecules, 298.15 K, ±0.02 eV)

| molecule | weakest bond | bond dissociation enthalpy (eV) |
| --- | --- | --- |
| O=C(O)CC=CC(=O)OO | O-O | 2.006 |
| C=CCCC(=O)OO[N+](=O)[O-] | N-O | 1.259 |
| COOc1cccc(CC(=O)OC)c1 | O-O | 0.777 |
| COCC(O)COOC | O-O | 1.646 |
| O=[N+]([O-])N1CCOC(Cl)C1 | N-N | 2.036 |
| C=CC1CCN([N+](=O)[O-])C1 | N-N | 2.024 |
| O=[N+]([O-])OC1CC(Cc2ccccc2)CO1 | N-O | 1.726 |
| COC(=O)CO[N+](=O)[O-] | N-O | 1.829 |